# Calculated electron affinities of radicals (gas phase, 298.15 K, from a machine-learned potential, ±2 kJ/mol)

radical: anion; electron affinity (kJ/mol)
[O]CCCCCCc1ccccc1: [O-]CCCCCCc1ccccc1; 184
[O]OCCCCC(F)(F)F: [O-]OCCCCC(F)(F)F; 170
[O]OCCCCCc1ccccc1: [O-]OCCCCCc1ccccc1; 147
[S]CCCCBr: [S-]CCCCBr; 221
[S]CCCCS: [S-]CCCCS; 229